Computed enthalpies of isomers (isolated molecules, 298.15 K, from a machine-learned potential, ±0.3 kcal/mol)

C10H13NO2:

isomer	ΔH relative to the lowest isomer listed (kcal/mol)
C=C[C@H](O)[C@@H](O)Cc1ccncc1	0.0
C=C[C@H](O)[C@H](O)Cc1ccncc1	0.1

C11H18BrN3O3S:

isomer	ΔH relative to the lowest isomer listed (kcal/mol)
C[C@](O)(S)CCC[C@@]1(O)c2c(Br)n[nH]c2C[C@@H]1NO	0.0
C[C@](O)(S)CCC[C@]1(O)c2c(Br)n[nH]c2C[C@H]1NO	1.7
C[C@](O)(S)CCC[C@@]1(O)c2c(Br)n[nH]c2C[C@H]1NO	3.1
C[C@](O)(S)CCC[C@]1(O)c2c(Br)n[nH]c2C[C@@H]1NO	3.5

C13H26N2O2S:

isomer	ΔH relative to the lowest isomer listed (kcal/mol)
N[C@]1(CCCC2CCCCC2)CC[C@@H]1S(N)(=O)=O	0.0
N[C@]1(CCCC2CCCCC2)CC[C@H]1S(N)(=O)=O	1.3

C11H14OS:

isomer	ΔH relative to the lowest isomer listed (kcal/mol)
C=C[C@H](O)C[C@H](C=C)c1cccs1	0.0
C=C[C@H](O)C[C@@H](C=C)c1cccs1	0.4

C6H9NO2:

isomer	ΔH relative to the lowest isomer listed (kcal/mol)
CC(=O)C/C=N/CC=O	0.0
C=C/C=N/CC(=O)OC	1.3
NCCC#CCC(=O)O	3.1

C12H14OS:

isomer	ΔH relative to the lowest isomer listed (kcal/mol)
O=C(/C=C/CCc1ccccc1)CS	0.0
O=C(/C=C\CCc1ccccc1)CS	0.1